Geometry and vibrations (computed, gas phase, Å, at the energy minimum)

**CN(/C=C\C#N)C[N+](=O)[O-], C5H7N3O2**

Vibrational wavenumbers, cm⁻¹: 36, 40, 80, 126, 149, 187, 286, 309, 365, 401, 445, 507, 568, 582, 684, 722, 804, 840, 880, 961, 964, 1040, 1121, 1147, 1221, 1279, 1334, 1349, 1402, 1427, 1459, 1468, 1493, 1501, 1525, 1629, 1693, 2266, 3050, 3106, 3132, 3163, 3175, 3189, 3219
Zero-point energy: 80.5 kcal/mol
Entropy at 298.15 K (vibrations below 60 cm^-1 counted as 60): 420.0 J/(mol K)
Rotational constants (GHz): 3.354, 0.679, 0.671

17
CN(/C=C\C#N)C[N+](=O)[O-]
C 1.085 0.308 -0.894
N 0.371 -0.340 0.197
C -0.871 -0.886 0.005
C -1.559 -1.101 -1.135
C -1.162 -0.770 -2.460
N -0.882 -0.532 -3.560
C 0.723 0.028 1.506
N 0.198 1.414 1.916
O 0.626 1.841 2.974
O -0.596 1.966 1.179
H 1.201 -0.380 -1.725
H 0.558 1.199 -1.236
H 2.071 0.591 -0.536
H -1.345 -1.209 0.923
H -2.517 -1.587 -1.043
H 0.302 -0.644 2.249
H 1.797 0.103 1.640

**COC(=O)C1CCSCC1, C7H12O2S**

Vibrational wavenumbers, cm⁻¹: 28, 80, 115, 157, 189, 233, 250, 270, 315, 369, 416, 448, 492, 678, 694, 720, 777, 809, 836, 907, 923, 983, 1013, 1037, 1057, 1074, 1098, 1150, 1186, 1197, 1220, 1223, 1248, 1277, 1305, 1328, 1343, 1352, 1380, 1417, 1469, 1476, 1479, 1482, 1495, 1496, 1509, 1794, 3031, 3034, 3038, 3039, 3045, 3065, 3090, 3100, 3108, 3110, 3147, 3179
Zero-point energy: 116.9 kcal/mol
Entropy at 298.15 K (vibrations below 60 cm^-1 counted as 60): 420.6 J/(mol K)
Rotational constants (GHz): 2.862, 0.596, 0.531

22
COC(=O)C1CCSCC1
C -2.406 -1.330 2.317
O -1.151 -1.026 1.698
C -1.201 -0.031 0.796
O -2.212 0.570 0.531
C 0.148 0.198 0.160
C 0.436 -0.941 -0.828
C 1.821 -0.818 -1.443
S 2.029 0.700 -2.396
C 1.575 1.861 -1.089
C 0.205 1.571 -0.498
H -2.792 -0.455 2.834
H -3.129 -1.645 1.569
H -2.201 -2.132 3.016
H 0.893 0.141 0.960
H 0.357 -1.895 -0.304
H -0.316 -0.926 -1.621
H 2.009 -1.635 -2.138
H 2.587 -0.859 -0.665
H 2.345 1.840 -0.314
H 1.596 2.847 -1.551
H -0.555 1.629 -1.277
H -0.038 2.335 0.244

**COC(=O)[C@@H]1C=C[C@@H](Cl)C=C1, C8H9ClO2**

Vibrational wavenumbers, cm⁻¹: 31, 36, 102, 128, 154, 180, 241, 327, 351, 368, 426, 460, 580, 592, 606, 676, 757, 799, 826, 897, 930, 937, 979, 991, 1003, 1035, 1065, 1130, 1184, 1186, 1213, 1219, 1227, 1238, 1310, 1350, 1379, 1417, 1445, 1479, 1497, 1509, 1688, 1733, 1798, 3000, 3068, 3087, 3151, 3182, 3183, 3183, 3202, 3203
Zero-point energy: 98.3 kcal/mol
Entropy at 298.15 K (vibrations below 60 cm^-1 counted as 60): 430.9 J/(mol K)
Rotational constants (GHz): 2.951, 0.447, 0.409

20
COC(=O)[C@@H]1C=C[C@@H](Cl)C=C1
C 3.542 0.073 -0.384
O 2.285 -0.365 0.147
C 1.327 0.573 0.146
O 1.493 1.698 -0.244
C 0.028 0.022 0.715
C -0.416 -1.194 -0.045
C -1.637 -1.324 -0.560
C -2.688 -0.277 -0.436
Cl -4.109 -0.984 0.457
C -2.238 0.952 0.271
C -1.015 1.092 0.777
H 3.939 0.889 0.213
H 3.419 0.409 -1.410
H 4.195 -0.791 -0.337
H 0.280 -0.296 1.735
H 0.309 -1.988 -0.160
H -1.914 -2.228 -1.086
H -3.108 -0.032 -1.409
H -2.960 1.753 0.356
H -0.732 2.019 1.256

**C#CCOc1cccc(C=O)c1, C10H8O2**

Vibrational wavenumbers, cm⁻¹: 43, 63, 118, 152, 172, 227, 267, 273, 336, 402, 444, 451, 534, 568, 626, 649, 656, 688, 695, 748, 801, 892, 913, 936, 969, 993, 1012, 1019, 1049, 1078, 1103, 1172, 1190, 1277, 1301, 1318, 1364, 1399, 1421, 1485, 1503, 1522, 1643, 1647, 1754, 2180, 2934, 3045, 3125, 3182, 3198, 3212, 3218, 3461
Zero-point energy: 95.0 kcal/mol
Entropy at 298.15 K (vibrations below 60 cm^-1 counted as 60): 429.0 J/(mol K)
Rotational constants (GHz): 1.238, 0.760, 0.514

20
C#CCOc1cccc(C=O)c1
C -1.240 2.787 1.921
C -1.742 2.056 1.107
C -2.352 1.170 0.113
O -2.056 -0.200 0.334
C -0.789 -0.618 0.060
C -0.563 -1.986 0.258
C 0.681 -2.533 -0.002
C 1.717 -1.722 -0.463
C 1.486 -0.367 -0.651
C 2.589 0.491 -1.132
O 2.494 1.682 -1.325
C 0.234 0.200 -0.390
H -0.792 3.428 2.639
H -3.435 1.237 0.175
H -2.046 1.467 -0.892
H -1.382 -2.595 0.613
H 0.842 -3.590 0.152
H 2.695 -2.136 -0.670
H 3.542 -0.036 -1.313
H 0.119 1.264 -0.533

**NC(=O)[C@H]1CC[C@H](CO)[C@H](C2CC2)C1, C11H19NO2**

Vibrational wavenumbers, cm⁻¹: 19, 60, 88, 106, 112, 117, 144, 160, 204, 233, 251, 276, 294, 303, 331, 375, 422, 487, 522, 563, 593, 616, 664, 758, 766, 801, 816, 834, 857, 901, 928, 934, 959, 976, 986, 1019, 1042, 1050, 1070, 1075, 1077, 1088, 1102, 1124, 1131, 1142, 1178, 1203, 1204, 1227, 1232, 1260, 1263, 1276, 1297, 1303, 1323, 1338, 1348, 1356, 1371, 1386, 1409, 1434, 1441, 1456, 1473, 1489, 1500, 1507, 1517, 1523, 1624, 1762, 2996, 3000, 3010, 3020, 3021, 3034, 3039, 3046, 3082, 3088, 3099, 3136, 3141, 3158, 3222, 3235, 3610, 3756, 3860
Zero-point energy: 183.9 kcal/mol
Entropy at 298.15 K (vibrations below 60 cm^-1 counted as 60): 506.7 J/(mol K)
Rotational constants (GHz): 0.953, 0.457, 0.342

33
NC(=O)[C@H]1CC[C@H](CO)[C@H](C2CC2)C1
N -1.272 3.714 1.228
C -1.658 2.421 1.395
O -2.730 2.127 1.889
C -0.669 1.372 0.924
C -0.328 0.425 2.075
C 0.577 -0.709 1.611
C -0.039 -1.474 0.442
C 0.837 -2.632 0.010
O 0.909 -3.553 1.093
C -0.377 -0.538 -0.729
C 0.847 0.001 -1.439
C 0.685 0.575 -2.817
C 1.408 -0.730 -2.626
C -1.288 0.590 -0.238
H -0.404 3.953 0.790
H -1.908 4.442 1.497
H 0.246 1.865 0.581
H 0.143 0.980 2.889
H -1.265 0.021 2.464
H 1.552 -0.309 1.311
H 0.764 -1.401 2.431
H -0.983 -1.906 0.792
H 0.405 -3.114 -0.873
H 1.835 -2.271 -0.255
H 1.485 -4.274 0.839
H -0.940 -1.116 -1.471
H 1.580 0.495 -0.814
H -0.304 0.537 -3.253
H 1.267 1.442 -3.089
H 0.898 -1.630 -2.940
H 2.478 -0.743 -2.763
H -1.512 1.266 -1.066
H -2.235 0.174 0.111

**NC(=O)[C@H]1CC[C@@H](CO)[C@@H](C2CC2)C1, C11H19NO2**

Vibrational wavenumbers, cm⁻¹: 25, 55, 64, 92, 105, 110, 145, 186, 210, 216, 263, 277, 283, 339, 358, 383, 422, 455, 519, 566, 588, 608, 652, 759, 779, 804, 820, 840, 846, 904, 926, 937, 946, 968, 983, 1008, 1024, 1047, 1073, 1077, 1083, 1090, 1109, 1117, 1140, 1150, 1158, 1197, 1202, 1206, 1228, 1250, 1262, 1294, 1302, 1325, 1334, 1349, 1369, 1374, 1385, 1390, 1405, 1432, 1434, 1439, 1473, 1490, 1496, 1507, 1518, 1526, 1625, 1762, 2977, 2993, 3008, 3023, 3035, 3037, 3044, 3085, 3090, 3097, 3113, 3138, 3143, 3156, 3224, 3238, 3611, 3756, 3838
Zero-point energy: 184.0 kcal/mol
Entropy at 298.15 K (vibrations below 60 cm^-1 counted as 60): 509.7 J/(mol K)
Rotational constants (GHz): 0.866, 0.467, 0.352

33
NC(=O)[C@H]1CC[C@@H](CO)[C@@H](C2CC2)C1
N 0.726 -4.158 0.315
C 1.207 -2.893 0.450
O 2.394 -2.665 0.593
C 0.170 -1.788 0.432
C 0.093 -1.139 1.816
C -0.867 0.045 1.818
C -0.492 1.096 0.771
C 0.783 1.843 1.151
O 0.679 2.471 2.423
C -0.413 0.443 -0.618
C -0.068 1.414 -1.720
C -0.680 1.224 -3.077
C -1.115 2.374 -2.206
C 0.540 -0.751 -0.628
H 1.376 -4.922 0.330
H -0.248 -4.341 0.181
H -0.811 -2.209 0.187
H -0.225 -1.877 2.556
H 1.097 -0.822 2.101
H -1.879 -0.314 1.605
H -0.888 0.503 2.806
H -1.292 1.845 0.732
H 1.631 1.166 1.232
H 1.022 2.584 0.385
H -0.008 3.138 2.367
H -1.421 0.064 -0.835
H 0.950 1.780 -1.717
H -1.371 0.401 -3.198
H -0.082 1.447 -3.947
H -0.812 3.369 -2.492
H -2.092 2.309 -1.750
H 1.566 -0.425 -0.444
H 0.530 -1.209 -1.620